Geometry, computed (gas phase, Å, at the energy minimum):

24
C10H10FNO2
C 1.8429 1.1925 0.2610
F -1.3675 -4.2162 0.8303
H -0.0801 -4.5388 2.3505
H 0.4750 -5.0302 0.7325
O 1.8088 -2.8567 1.5305
C -0.6685 0.1741 -0.2960
H 2.3059 -0.7673 1.0247
C 0.8854 2.0136 -0.3210
O -2.5501 1.8386 -1.4592
H -2.0615 4.2186 -1.9703
C -1.1708 3.7687 -1.5442
C 1.5636 -0.1333 0.5703
H -0.8792 4.3093 -0.6440
C -0.3808 1.5007 -0.6014
C -0.0629 -4.2720 1.2965
H 2.8247 1.5856 0.4821
H 1.1273 3.0408 -0.5509
C -1.4630 2.3259 -1.2226
H -0.3467 3.8413 -2.2537
H -1.0183 -2.2333 0.3121
H -1.6587 -0.2012 -0.5214
C 0.6602 -2.9473 1.1428
C 0.2937 -0.6434 0.2869
N -0.0795 -1.9699 0.5645

Structure: CC(=O)c1cccc(NC(=O)CF)c1

35
C12H18F3NO
C -0.2603 0.2610 -1.5775
C -1.4939 0.5755 -0.7202
C -1.6154 -1.0927 1.2947
H 1.0622 -1.1092 -2.1685
C 0.3100 3.5487 -0.3831
H -2.3431 0.0065 -1.1014
H 2.3808 -2.7487 -0.9691
H 3.3929 -1.4538 -0.2805
H -0.6840 -2.6089 2.5186
H 0.1460 -2.9952 0.2507
H 2.2794 -3.6251 1.3732
H 2.4413 -1.9711 1.9998
C -0.3812 -1.7513 1.9130
C 2.4501 -1.9881 -0.1897
C -1.3853 0.3469 0.7917
F 1.5747 3.8740 -0.6488
C 0.5932 -2.1990 0.8526
H -2.2968 2.2039 -1.9251
F 0.2667 3.1012 0.8748
F -0.4163 4.6756 -0.4313
H -0.1929 3.0466 -2.3531
C 2.0521 -2.5793 1.1831
C -0.2322 2.5473 -1.3801
H -2.4110 -1.0731 2.0401
N 0.4447 -0.9524 -1.3858
H -0.4320 0.7304 1.1553
O 0.5983 1.4122 -1.3709
H -0.5784 0.2738 -2.6267
H -2.1434 0.9872 1.2457
H 0.1049 -1.0435 2.5916
H -2.1020 2.6276 -0.2300
C -1.6618 2.0675 -1.0520
H -1.9797 -1.7195 0.4762
H 1.3564 -0.2143 0.3703
C 1.1560 -1.1607 -0.1377

Structure: FC(F)(F)[C@@H]1C[C@@H]2CCC[C@@H]3CC[C@H]3N[C@@H]2O1